# Effects of one substituent, computed (isolated molecules, 298.15 K, ±2 kJ/mol)

## Addition of bromine to the C=C bond with BrBr

| substituent | molecule | product | reaction enthalpy (kJ/mol) |
| --- | --- | --- | --- |
| aminomethyl | NCC1C=CCC=C1 | NCC1C=CCC(Br)C1Br | -118 |
| silyl | [SiH3]C1C=CCC=C1 | [SiH3]C1C=CCC(Br)C1Br | -114 |
| 4-nitrophenyl | O=[N+]([O-])c1ccc(C2C=CCC=C2)cc1 | O=[N+]([O-])c1ccc(C2C=CCC(Br)C2Br)cc1 | -115 |
| benzyl | C1=CC(Cc2ccccc2)C=CC1 | BrC1CC=CC(Cc2ccccc2)C1Br | -123 |
| oxiranyl | C1=CC(C2CO2)C=CC1 | BrC1CC=CC(C2CO2)C1Br | -117 |

## Bond dissociation enthalpy

| substituent | molecule | product | bond dissociation enthalpy (kJ/mol) |
| --- | --- | --- | --- |
| carbamoyl | NC(=O)c1ccc(Cc2ccccc2)cc1 | NC(=O)c1[c]cc(Cc2ccccc2)cc1 + [H] | 463 |
| methoxycarbonyl | COC(=O)c1ccc(Cc2ccccc2)cc1 | COC(=O)c1[c]cc(Cc2ccccc2)cc1 + [H] | 475 |
| mercapto | Sc1ccc(Cc2ccccc2)cc1 | Sc1[c]cc(Cc2ccccc2)cc1 + [H] | 471 |
| cyclopropyl | c1ccc(Cc2ccc(C3CC3)cc2)cc1 | [c]1cc(Cc2ccccc2)ccc1C1CC1 + [H] | 469 |
| acetamido | CC(=O)Nc1ccc(Cc2ccccc2)cc1 | CC(=O)Nc1[c]cc(Cc2ccccc2)cc1 + [H] | 471 |

| substituent | molecule | product | bond dissociation enthalpy (kJ/mol) |
| --- | --- | --- | --- |
| methyl | CCC(Br)CC#N | CC[C](Br)CC#N + [H] | 411 |
| dimethylamino | CN(C)CC(Br)CC#N | CN(C)C[C](Br)CC#N + [H] | 409 |
| H | CC(Br)CC#N | C[C](Br)CC#N + [H] | 411 |
| hydroxy | N#CCC(Br)CO | N#CC[C](Br)CO + [H] | 418 |
| chloro | N#CCC(Br)CCl | N#CC[C](Br)CCl + [H] | 408 |